**Heats of reaction (calculated, gas phase, 298.15 K, from a machine-learned potential, ±0.02 eV)**

reaction                                    heat of reaction (eV)
CC#CC#CCCC(=O)O + C -> C#CC + CC#CCCC(=O)O  0.378
CC#CC#N + ClCl -> N#CC#CCCl + Cl            -0.924
CC#CC(=O)OC + [H][H] -> CC=CC(=O)OC         -1.966
CC#CC(C)C + ClCl -> CC#CC(C)CCl + Cl        -1.242
CC#CC(F)(F)F + C -> C#CC(F)(F)F + CC        0.404
CC#CC1CCC1 + [H][H] -> CC#CC(C)CC           -1.535
CC#CC1CO1 + ClCl -> ClCC#CC1CO1 + Cl        -1.023
CC#CC=O + CN -> CC#CC=NC + O                -0.290
CC#CCCF + ClCl -> CC#CCC(F)Cl + Cl          -1.321
CC#CCCl + [H][H] -> CC=CCCl                 -1.798
CC#CCF + [H][H] -> CC=CCF                   -1.789
CC#CCN(C)C + [H][H] -> CC=CCN(C)C           -1.704